**Conformers of O=C(O)Cc1cc(CO)no1 (calculated, gas phase, atoms numbered as in the SMILES, hydrogens last, from a machine-learned potential, ±0.4 kJ/mol)**

conformer: shape, ΔE (kJ/mol)
1: O1-C2-O3-H12 0°; O1-C2-C4-C5 -2°; C2-C4-C5-C6 1°; C6-C7-C8-O9 180°; C7-C8-O9-H18 0°; hydrogen bond O9-H···N10 2.10 Å, 0.00
2: O1-C2-O3-H12 0°; O1-C2-C4-C5 -1°; C2-C4-C5-C6 0°; C6-C7-C8-O9 -61°; C7-C8-O9-H18 -63°, 0.15
3: O1-C2-O3-H12 -1°; O1-C2-C4-C5 140°; C2-C4-C5-C6 117°; C6-C7-C8-O9 57°; C7-C8-O9-H18 64°, 3.73
4: O1-C2-O3-H12 0°; O1-C2-C4-C5 -4°; C2-C4-C5-C6 97°; C6-C7-C8-O9 41°; C7-C8-O9-H18 -176°, 6.56